Bond strengths, computed (isolated molecules, 298.15 K, ±2 kJ/mol)

CS(=O)(=O)CC(=S)CN

| bond | radicals formed | bond dissociation enthalpy (kJ/mol) |
| --- | --- | --- |
| C-S | [CH3] + NCC(=S)C[S](=O)=O | 307 |
| C-S | C[S](=O)=O + [CH2]C(=S)CN | 227 |
| C-C | [CH2]S(C)(=O)=O + NC[C]=S | 363 |
| C-C | CS(=O)(=O)C[C]=S + [CH2]N | 334 |
| C-N | [CH2]C(=S)CS(C)(=O)=O + [NH2] | 288 |
| C-H | [CH2]S(=O)(=O)CC(=S)CN + [H] | 438 |
| C-H | CS(=O)(=O)[CH]C(=S)CN + [H] | 370 |
| C-H | CS(=O)(=O)CC(=S)[CH]N + [H] | 261 |
| N-H | CS(=O)(=O)CC(=S)C[NH] + [H] | 423 |

COCNS(=O)(=O)CS

| bond | radicals formed | bond dissociation enthalpy (kJ/mol) |
| --- | --- | --- |
| C-O | [CH3] + [O]CNS(=O)(=O)CS | 353 |
| C-O | C[O] + [CH2]NS(=O)(=O)CS | 357 |
| C-N | [CH2]OC + [NH]S(=O)(=O)CS | 384 |
| N-S | COC[NH] + O=[S](=O)CS | 325 |
| C-S | COCN[S](=O)=O + [CH2]S | 289 |
| C-S | [CH2]S(=O)(=O)NCOC + [SH] | 324 |
| C-H | [CH2]OCNS(=O)(=O)CS + [H] | 417 |
| C-H | CO[CH]NS(=O)(=O)CS + [H] | 406 |
| N-H | COC[N]S(=O)(=O)CS + [H] | 439 |
| C-H | COCNS(=O)(=O)[CH]S + [H] | 392 |
| S-H | COCNS(=O)(=O)C[S] + [H] | 371 |